**Conformers (calculated, isolated molecules, atoms numbered as in the SMILES, hydrogens last, machine-learned potential, ±0.004 eV)**

C1CC[C@H]2[C@H](C1)CN[C@H]1CCC[C@@H]21:

conformer,shape,energy above the lowest (eV)
1,C13 on C4 equatorial; C7 on C5 equatorial; C3 on C4 equatorial; C6 on C5 equatorial; C10 on C9 equatorial; C12 on C13 axial,0.000
2,C13 on C4 equatorial; C7 on C5 equatorial; C3 on C4 equatorial; C6 on C5 equatorial; C10 on C9 equatorial; C12 on C13 axial,0.058
3,differs in other angles,0.271
4,differs in other angles,0.306
5,differs in other angles,0.330

C1CC[C@H]2[C@H](C1)CN[C@H]1CCNCC[C@@H]21:

conformer,shape,energy above the lowest (eV)
1,differs in other angles,0.000
2,differs in other angles,0.080
3,differs in other angles,0.107
4,differs in other angles,0.118